# Enthalpies of isomers (computed, gas phase, 298.15 K)

## C9H10BrF4N (±0.2 kcal/mol)

isomer                                           relative enthalpy (kcal/mol)
N#C[C@@H]1C[C@@H](Br)C[C@@H](F)C[C@@H]1C(F)(F)F  0.0
N#C[C@@H]1C[C@@H](Br)C[C@H](F)C[C@@H]1C(F)(F)F   0.7
N#C[C@@H]1C[C@@H](Br)C[C@H](F)C[C@H]1C(F)(F)F    0.2
N#C[C@@H]1C[C@@H](Br)C[C@@H](F)C[C@H]1C(F)(F)F   0.4

## C12H11N (±0.6 kcal/mol)

isomer                 relative enthalpy (kcal/mol)
c1cnc2cc(C3CC3)ccc2c1  16.9
Cc1cccc(-c2ccncc2)c1   0.0
C=Cc1ccc2ccc(C)nc2c1   4.5
Cc1ccc(-c2ccncc2)cc1   0.0

## C6H8O4 (±0.2 kcal/mol)

isomer                    relative enthalpy (kcal/mol)
O=C[C@@H](/C=C\C(=O)O)CO  0.0
O=C[C@@H](/C=C/C(=O)O)CO  1.3

## C12H16N2OS2 (±0.3 kcal/mol)

isomer                                       relative enthalpy (kcal/mol)
C(=C/[C@@H]1CS[C@@H]2CCCO[C@@H]2C1)/c1cnsn1  6.0
C(=C/[C@@H]1CS[C@@H]2CCCO[C@H]2C1)/c1cnsn1   5.4
C(=C/[C@@H]1CS[C@H]2CCCO[C@@H]2C1)/c1cnsn1   0.0
C(=C/[C@@H]1CS[C@H]2CCCO[C@H]2C1)/c1cnsn1    1.7

## C16H21N3O2S (±0.3 kcal/mol)

isomer                                               relative enthalpy (kcal/mol)
O=C(N[C@@H]1CCC[C@H]2CCS[C@@H]2C1)c1cncc(/C=N/O)c1   0.0
O=C(N[C@@H]1CCC[C@@H]2CCS[C@H]2C1)c1cncc(/C=N\O)c1   2.2
O=C(N[C@@H]1CCC[C@@H]2CCS[C@H]2C1)c1cncc(/C=N/O)c1   0.4
O=C(N[C@@H]1CCC[C@@H]2CCS[C@@H]2C1)c1cncc(/C=N/O)c1  0.0

## C12H14O2S (±0.2 kcal/mol)

isomer                     relative enthalpy (kcal/mol)
CS/C(O)=C\C(=O)CCc1ccccc1  13.0
CS/C(O)=C/C(=O)CCc1ccccc1  0.0

## C13H20N4O3S (±0.3 kcal/mol)

isomer                                           relative enthalpy (kcal/mol)
CCOc1cc(/N=N/[C@@H]2CCC[C@H](C(N)=O)S2)n(C)c1O   0.9
CCOc1cc(/N=N/[C@@H]2CCC[C@@H](C(N)=O)S2)n(C)c1O  0.0

## C8H8ClN (±0.2 kcal/mol)

isomer              relative enthalpy (kcal/mol)
C/N=C/c1ccc(Cl)cc1  0.0
C/N=C\c1ccc(Cl)cc1  6.3